# Reaction energies, computed (isolated molecules, 298.15 K, ±0.7 kcal/mol)

| reaction | type | reaction enthalpy (kcal/mol) |
| --- | --- | --- |
| CC(CC(N)=O)CS(C)(=O)=O + O → CC(CC(=O)O)CS(C)(=O)=O + N | hydrolysis of the C(=O)-N bond | 2.7 |
| CC(CC(N)=O)C[N+](=O)[O-] + ClCl → NC(=O)CC(CCl)C[N+](=O)[O-] + Cl | chlorination of a saturated carbon | -27.3 |
| CC(CC1CC1)CC(F)(F)F + ClCl → FC(F)(F)CC(CCl)CC1CC1 + Cl | chlorination of a saturated carbon | -28.8 |
| CC(CC=O)CC(F)(F)F + C → CC(C)CC=O + CC(F)(F)F | exchange of groups with methane | 0.5 |
| CC(CC=O)CC(N)=O + NO → CC(CC=NO)CC(N)=O + O | oxime formation | -13.3 |
| CC(CCN)CC(=O)O + CO → COC(=O)CC(C)CCN + O | esterification with methanol | -3.9 |